**Conformers (calculated, gas phase, atoms numbered as in the SMILES, hydrogens last, machine-learned potential, ±0.4 kJ/mol)**

C=Cc1cnc(SCc2ccc(C)cc2)c2n[nH]cc12

{"conformer": "1", "shape": "C1-C2-C3-C4 -175°; N5-C6-S7-C8 1°; C6-S7-C8-C9 180°; S7-C8-C9-C10 -86°", "energy_above_the_lowest_kj_per_mol": 0.00}
{"conformer": "2", "shape": "C1-C2-C3-C4 33°; N5-C6-S7-C8 -7°; C6-S7-C8-C9 -80°; S7-C8-C9-C10 110°", "energy_above_the_lowest_kj_per_mol": 5.37}
{"conformer": "3", "shape": "C1-C2-C3-C4 33°; N5-C6-S7-C8 -9°; C6-S7-C8-C9 -77°; S7-C8-C9-C10 -67°", "energy_above_the_lowest_kj_per_mol": 5.53}
{"conformer": "4", "shape": "C1-C2-C3-C4 32°; N5-C6-S7-C8 0°; C6-S7-C8-C9 179°; S7-C8-C9-C10 90°", "energy_above_the_lowest_kj_per_mol": 6.33}
{"conformer": "5", "shape": "C1-C2-C3-C4 30°; N5-C6-S7-C8 1°; C6-S7-C8-C9 -180°; S7-C8-C9-C10 -88°", "energy_above_the_lowest_kj_per_mol": 6.38}

C=Cc1cnc2c(c1)[C@@H](C(=O)OC(=O)O)[C@H](Oc1cnn[nH]1)CC2

{"conformer": "1", "shape": "C1-C2-C3-C4 170°; C7-C9-C10-O11 121°; C9-C10-O12-C13 152°; C10-O12-C13-O14 -26°; O12-C13-O15-H31 176°", "energy_above_the_lowest_kj_per_mol": 0.00}
{"conformer": "2", "shape": "C1-C2-C3-C4 8°; C7-C9-C10-O11 -109°; C9-C10-O12-C13 -148°; C10-O12-C13-O14 31°; O12-C13-O15-H31 -176°", "energy_above_the_lowest_kj_per_mol": 0.90}
{"conformer": "3", "shape": "C1-C2-C3-C4 15°; C7-C9-C10-O11 94°; C9-C10-O12-C13 -165°; C10-O12-C13-O14 38°; O12-C13-O15-H31 -176°; hydrogen bond N22-H···O11 2.23 Å", "energy_above_the_lowest_kj_per_mol": 2.15}
{"conformer": "4", "shape": "C1-C2-C3-C4 -14°; C7-C9-C10-O11 -158°; C9-C10-O12-C13 -163°; C10-O12-C13-O14 42°; O12-C13-O15-H31 -176°", "energy_above_the_lowest_kj_per_mol": 5.82}
{"conformer": "5", "shape": "C1-C2-C3-C4 180°; C7-C9-C10-O11 112°; C9-C10-O12-C13 151°; C10-O12-C13-O14 -32°; O12-C13-O15-H31 -6°", "energy_above_the_lowest_kj_per_mol": 10.33}

C=Cc1cnc2ncccc2c1

{"conformer": "1", "shape": "C1-C2-C3-C4 1°", "energy_above_the_lowest_kj_per_mol": 0.00}
{"conformer": "2", "shape": "C1-C2-C3-C4 -180°", "energy_above_the_lowest_kj_per_mol": 1.38}

C=Cc1cncc(C(N)=O)c1C=O

{"conformer": "1", "shape": "C1-C2-C3-C4 -33°; C6-C7-C8-N9 -35°; C7-C8-N9-H19 -17°; C7-C11-C12-O13 151°", "energy_above_the_lowest_kj_per_mol": 0.00}
{"conformer": "2", "shape": "C1-C2-C3-C4 -35°; C6-C7-C8-N9 31°; C7-C8-N9-H19 16°; C7-C11-C12-O13 -142°", "energy_above_the_lowest_kj_per_mol": 0.71}
{"conformer": "3", "shape": "C1-C2-C3-C4 141°; C6-C7-C8-N9 -144°; C7-C8-N9-H19 -176°; C7-C11-C12-O13 -49°; hydrogen bond N9-H···O13 1.89 Å", "energy_above_the_lowest_kj_per_mol": 3.91}
{"conformer": "4", "shape": "C1-C2-C3-C4 -40°; C6-C7-C8-N9 -144°; C7-C8-N9-H19 -176°; C7-C11-C12-O13 -44°; hydrogen bond N9-H···O13 1.89 Å", "energy_above_the_lowest_kj_per_mol": 5.20}

C=Cc1cncc(C)c1CCO

{"conformer": "1", "shape": "C1-C2-C3-C4 38°; C7-C9-C10-C11 85°; C9-C10-C11-O12 61°; C10-C11-O12-H25 -67°", "energy_above_the_lowest_kj_per_mol": 0.00}
{"conformer": "2", "shape": "C1-C2-C3-C4 34°; C7-C9-C10-C11 96°; C9-C10-C11-O12 -60°; C10-C11-O12-H25 67°", "energy_above_the_lowest_kj_per_mol": 0.72}
{"conformer": "3", "shape": "C1-C2-C3-C4 -35°; C7-C9-C10-C11 95°; C9-C10-C11-O12 -179°; C10-C11-O12-H25 -177°", "energy_above_the_lowest_kj_per_mol": 2.10}
{"conformer": "4", "shape": "C1-C2-C3-C4 39°; C7-C9-C10-C11 85°; C9-C10-C11-O12 68°; C10-C11-O12-H25 -172°", "energy_above_the_lowest_kj_per_mol": 3.17}
{"conformer": "5", "shape": "C1-C2-C3-C4 34°; C7-C9-C10-C11 -96°; C9-C10-C11-O12 -178°; C10-C11-O12-H25 -66°", "energy_above_the_lowest_kj_per_mol": 3.42}

C=Cc1cncc(O[C@@]2(C)c3occ(CC(C)=O)c3C[C@@H]2C)c1

{"conformer": "1", "shape": "C1-C2-C3-C4 173°; C6-C7-O8-C9 175°; C7-O8-C9-C10 -168°; C13-C14-C15-C16 108°; C14-C15-C16-C17 -93°", "energy_above_the_lowest_kj_per_mol": 0.00}
{"conformer": "2", "shape": "C1-C2-C3-C4 13°; C6-C7-O8-C9 78°; C7-O8-C9-C10 -178°; C13-C14-C15-C16 95°; C14-C15-C16-C17 51°", "energy_above_the_lowest_kj_per_mol": 1.96}
{"conformer": "3", "shape": "C1-C2-C3-C4 -165°; C6-C7-O8-C9 104°; C7-O8-C9-C10 -74°; C13-C14-C15-C16 -121°; C14-C15-C16-C17 174°", "energy_above_the_lowest_kj_per_mol": 3.54}
{"conformer": "4", "shape": "C1-C2-C3-C4 178°; C6-C7-O8-C9 146°; C7-O8-C9-C10 -47°; C13-C14-C15-C16 -120°; C14-C15-C16-C17 171°", "energy_above_the_lowest_kj_per_mol": 4.95}
{"conformer": "5", "shape": "C1-C2-C3-C4 -169°; C6-C7-O8-C9 107°; C7-O8-C9-C10 -49°; C13-C14-C15-C16 -120°; C14-C15-C16-C17 172°", "energy_above_the_lowest_kj_per_mol": 7.37}